C50 fullerenes with a closed shell (from a machine-learned potential, ±17 kJ/mol), calculated

C50 no. 87: pairs of pentagons that share an edge 10; roundness (shortest over longest axis) 0.67; energy above the lowest C50 cage with a closed shell 463 kJ/mol. C50 no. 25: pairs of pentagons that share an edge 12; roundness (shortest over longest axis) 0.61; energy above the lowest C50 cage with a closed shell 636 kJ/mol. C50 no. 128: pairs of pentagons that share an edge 10; roundness (shortest over longest axis) 0.67; energy above the lowest C50 cage with a closed shell 552 kJ/mol. C50 no. 101: pairs of pentagons that share an edge 9; roundness (shortest over longest axis) 0.69; energy above the lowest C50 cage with a closed shell 479 kJ/mol. C50 no. 86: pairs of pentagons that share an edge 12; roundness (shortest over longest axis) 0.66; energy above the lowest C50 cage with a closed shell 614 kJ/mol. C50 no. 55: pairs of pentagons that share an edge 9; roundness (shortest over longest axis) 0.73; energy above the lowest C50 cage with a closed shell 356 kJ/mol. C50 no. 236: pairs of pentagons that share an edge 9; roundness (shortest over longest axis) 0.76; energy above the lowest C50 cage with a closed shell 424 kJ/mol. C50 no. 13: pairs of pentagons that share an edge 14; roundness (shortest over longest axis) 0.53; energy above the lowest C50 cage with a closed shell 907 kJ/mol.

C58 fullerenes with a closed shell (±0.17 eV)

cage          pairs of pentagons that share an edge  roundness (shortest over longest axis)  energy above the lowest C58 cage with a closed shell (eV)
C58 no. 1078  4                                      0.81                                    0.00
C58 no. 1103  5                                      0.76                                    1.26
C58 no. 1129  6                                      0.81                                    2.13
C58 no. 657   7                                      0.77                                    2.59
C58 no. 940   7                                      0.82                                    2.79
C58 no. 943   8                                      0.77                                    3.62
C58 no. 757   8                                      0.88                                    3.74
C58 no. 587   7                                      0.70                                    3.83
C58 no. 570   8                                      0.72                                    3.95
C58 no. 405   8                                      0.71                                    3.97
C58 no. 723   8                                      0.74                                    4.45
C58 no. 596   8                                      0.69                                    4.52
C58 no. 1041  8                                      0.70                                    4.63
C58 no. 471   8                                      0.69                                    4.63
C58 no. 145   9                                      0.67                                    4.85
C58 no. 781   8                                      0.63                                    4.89
C58 no. 994   8                                      0.71                                    4.89
C58 no. 296   9                                      0.63                                    4.93
C58 no. 422   9                                      0.69                                    5.14
C58 no. 119   9                                      0.63                                    5.14
C58 no. 198   10                                     0.69                                    5.24
C58 no. 187   10                                     0.67                                    5.65
C58 no. 98    10                                     0.67                                    5.79
C58 no. 349   10                                     0.61                                    5.86
C58 no. 202   11                                     0.71                                    5.87
C58 no. 726   9                                      0.68                                    6.19
C58 no. 367   11                                     0.67                                    6.27
C58 no. 186   11                                     0.64                                    7.46
C58 no. 32    12                                     0.55                                    7.87
C58 no. 62    13                                     0.57                                    9.21

Isomers of C48 with a closed shell (from a machine-learned potential, ±17 kJ/mol)

cage         pairs of pentagons that share an edge  roundness (shortest over longest axis)  energy above the lowest C48 cage with a closed shell (kJ/mol)
C48 no. 92   9                                      0.78                                    166
C48 no. 171  7                                      0.83                                    0
C48 no. 7    13                                     0.59                                    575
C48 no. 116  10                                     0.72                                    302
C48 no. 180  9                                      0.78                                    180
C48 no. 124  10                                     0.76                                    309
C48 no. 24   12                                     0.64                                    424

Isomers of C52 with a closed shell (machine-learned potential, ±17 kJ/mol)

- C52 no. 167: pairs of pentagons that share an edge 8, roundness (shortest over longest axis) 0.74, energy above the lowest C52 cage with a closed shell 255 kJ/mol
- C52 no. 350: pairs of pentagons that share an edge 8, roundness (shortest over longest axis) 0.78, energy above the lowest C52 cage with a closed shell 270 kJ/mol
- C52 no. 140: pairs of pentagons that share an edge 8, roundness (shortest over longest axis) 0.70, energy above the lowest C52 cage with a closed shell 307 kJ/mol
- C52 no. 264: pairs of pentagons that share an edge 8, roundness (shortest over longest axis) 0.78, energy above the lowest C52 cage with a closed shell 321 kJ/mol
- C52 no. 168: pairs of pentagons that share an edge 9, roundness (shortest over longest axis) 0.73, energy above the lowest C52 cage with a closed shell 351 kJ/mol
- C52 no. 382: pairs of pentagons that share an edge 8, roundness (shortest over longest axis) 0.76, energy above the lowest C52 cage with a closed shell 352 kJ/mol
- C52 no. 297: pairs of pentagons that share an edge 10, roundness (shortest over longest axis) 0.81, energy above the lowest C52 cage with a closed shell 404 kJ/mol
- C52 no. 324: pairs of pentagons that share an edge 9, roundness (shortest over longest axis) 0.73, energy above the lowest C52 cage with a closed shell 418 kJ/mol
- C52 no. 113: pairs of pentagons that share an edge 10, roundness (shortest over longest axis) 0.62, energy above the lowest C52 cage with a closed shell 508 kJ/mol
- C52 no. 286: pairs of pentagons that share an edge 10, roundness (shortest over longest axis) 0.71, energy above the lowest C52 cage with a closed shell 549 kJ/mol
- C52 no. 238: pairs of pentagons that share an edge 11, roundness (shortest over longest axis) 0.68, energy above the lowest C52 cage with a closed shell 617 kJ/mol
- C52 no. 21: pairs of pentagons that share an edge 14, roundness (shortest over longest axis) 0.58, energy above the lowest C52 cage with a closed shell 765 kJ/mol

Isomers of C56 with a closed shell (machine-learned potential, ±0.17 eV)

- C56 no. 206: pairs of pentagons that share an edge 9, roundness (shortest over longest axis) 0.66, energy above the lowest C56 cage with a closed shell 4.74 eV
- C56 no. 427: pairs of pentagons that share an edge 9, roundness (shortest over longest axis) 0.74, energy above the lowest C56 cage with a closed shell 5.09 eV
- C56 no. 123: pairs of pentagons that share an edge 9, roundness (shortest over longest axis) 0.65, energy above the lowest C56 cage with a closed shell 4.95 eV
- C56 no. 647: pairs of pentagons that share an edge 8, roundness (shortest over longest axis) 0.68, energy above the lowest C56 cage with a closed shell 4.39 eV

Isomers of C60 with a closed shell (machine-learned potential, ±0.17 eV)

cage: C60 no. 1074, C60 no. 1437, C60 no. 1462, C60 no. 586, C60 no. 620, C60 no. 787, C60 no. 617, C60 no. 378, C60 no. 1328, C60 no. 887, C60 no. 790, C60 no. 229, C60 no. 141, C60 no. 213, C60 no. 111, C60 no. 902, C60 no. 1227, C60 no. 954, C60 no. 606, C60 no. 446
pairs of pentagons that share an edge: 9, 6, 6, 8, 9, 7, 9, 8, 7, 6, 7, 10, 10, 10, 10, 8, 8, 7, 10, 11
roundness (shortest over longest axis): 0.76, 0.77, 0.73, 0.74, 0.66, 0.76, 0.68, 0.61, 0.75, 0.75, 0.76, 0.66, 0.57, 0.61, 0.63, 0.73, 0.71, 0.76, 0.71, 0.62
energy above the lowest C60 cage with a closed shell (eV): 8.28, 5.80, 6.20, 7.16, 9.53, 6.85, 8.98, 8.18, 6.69, 6.08, 6.93, 9.20, 10.07, 10.22, 9.95, 7.67, 7.39, 6.55, 9.00, 10.25